Conformers, computed (gas phase, atoms numbered as in the SMILES, hydrogens last, from a machine-learned potential, ±0.4 kJ/mol):

**CO/C=C/C=N/Cc1ccccc1**

| conformer | shape | relative energy (kJ/mol) |
| --- | --- | --- |
| 1 | C1-O2-C3-C4 0°; C3-C4-C5-N6 -180°; C5-N6-C7-C8 -121°; N6-C7-C8-C9 -46° | 0.00 |
| 2 | C1-O2-C3-C4 1°; C3-C4-C5-N6 -180°; C5-N6-C7-C8 179°; N6-C7-C8-C9 -147° | 7.47 |
| 3 | C1-O2-C3-C4 -176°; C3-C4-C5-N6 -179°; C5-N6-C7-C8 -120°; N6-C7-C8-C9 140° | 10.03 |
| 4 | C1-O2-C3-C4 1°; C3-C4-C5-N6 1°; C5-N6-C7-C8 -121°; N6-C7-C8-C9 -162° | 10.05 |
| 5 | C1-O2-C3-C4 1°; C3-C4-C5-N6 8°; C5-N6-C7-C8 123°; N6-C7-C8-C9 -136° | 10.56 |

**CO/C=C/C=N\Cc1ccccc1**

| conformer | shape | relative energy (kJ/mol) |
| --- | --- | --- |
| 1 | C1-O2-C3-C4 0°; C3-C4-C5-N6 -179°; C5-N6-C7-C8 -74°; N6-C7-C8-C9 -34° | 0.00 |
| 2 | C1-O2-C3-C4 0°; C3-C4-C5-N6 -178°; C5-N6-C7-C8 178°; N6-C7-C8-C9 14° | 1.13 |
| 3 | C1-O2-C3-C4 180°; C3-C4-C5-N6 -178°; C5-N6-C7-C8 -81°; N6-C7-C8-C9 -37° | 10.87 |

**CO/C=C\C=N/Cc1ccccc1**

| conformer | shape | relative energy (kJ/mol) |
| --- | --- | --- |
| 1 | C1-O2-C3-C4 -176°; C3-C4-C5-N6 -178°; C5-N6-C7-C8 175°; N6-C7-C8-C9 -162° | 0.00 |
| 2 | C1-O2-C3-C4 174°; C3-C4-C5-N6 175°; C5-N6-C7-C8 78°; N6-C7-C8-C9 -154° | 0.64 |
| 3 | C1-O2-C3-C4 -174°; C3-C4-C5-N6 -178°; C5-N6-C7-C8 -78°; N6-C7-C8-C9 150° | 0.64 |
| 4 | C1-O2-C3-C4 -179°; C3-C4-C5-N6 177°; C5-N6-C7-C8 81°; N6-C7-C8-C9 -149° | 0.65 |

**CO/C=C\C=N\Cc1ccccc1**

| conformer | shape | relative energy (kJ/mol) |
| --- | --- | --- |
| 1 | C1-O2-C3-C4 180°; C3-C4-C5-N6 180°; C5-N6-C7-C8 122°; N6-C7-C8-C9 -131° | 0.00 |
| 2 | C1-O2-C3-C4 174°; C3-C4-C5-N6 -180°; C5-N6-C7-C8 -122°; N6-C7-C8-C9 130° | 0.03 |
| 3 | C1-O2-C3-C4 174°; C3-C4-C5-N6 180°; C5-N6-C7-C8 -124°; N6-C7-C8-C9 -13° | 0.27 |
| 4 | C1-O2-C3-C4 178°; C3-C4-C5-N6 180°; C5-N6-C7-C8 -122°; N6-C7-C8-C9 -152° | 0.30 |

**C=C/C=C/C(=O)[N+](=O)[O-]**

| conformer | shape | relative energy (kJ/mol) |
| --- | --- | --- |
| 1 | C1-C2-C3-C4 180°; C3-C4-C5-O6 0°; C4-C5-N7-O8 -180° | 0.00 |
| 2 | C1-C2-C3-C4 -180°; C3-C4-C5-O6 180°; C4-C5-N7-O8 -89° | 3.74 |
| 3 | C1-C2-C3-C4 180°; C3-C4-C5-O6 180°; C4-C5-N7-O8 -179° | 12.31 |
| 4 | C1-C2-C3-C4 28°; C3-C4-C5-O6 179°; C4-C5-N7-O8 -87° | 16.81 |

**C=C/C=C\C(=O)[N+](=O)[O-]**

| conformer | shape | relative energy (kJ/mol) |
| --- | --- | --- |
| 1 | C1-C2-C3-C4 -180°; C3-C4-C5-O6 0°; C4-C5-N7-O8 -1° | 0.00 |
| 2 | C1-C2-C3-C4 -179°; C3-C4-C5-O6 -180°; C4-C5-N7-O8 89° | 12.56 |
| 3 | C1-C2-C3-C4 34°; C3-C4-C5-O6 -19°; C4-C5-N7-O8 -155° | 22.68 |
| 4 | C1-C2-C3-C4 45°; C3-C4-C5-O6 -147°; C4-C5-N7-O8 -141° | 23.05 |